**Proton affinities (calculated, isolated molecules, 298.15 K, from a machine-learned potential, ±0.5 kcal/mol)**

**O=C(O)CNC(=O)CCO**

ion formed: atom; proton affinity (kcal/mol)
O=C(O)CNC(=[OH+])CCO: O; 217.7

**CC(=O)NCC(=O)Nc1cccc(C#N)c1**

CC(=[OH+])NCC(=O)Nc1cccc(C#N)c1: O; 214.1
CC(=O)NCC(=[OH+])Nc1cccc(C#N)c1: O; 213.8
CC(=O)NCC(=O)Nc1cccc(C#[NH+])c1: N; 201.4

**O=Cc1cncc(Cc2ccccc2)c1**

O=Cc1c[nH+]cc(Cc2ccccc2)c1: N; 222.4
[OH+]=Cc1cncc(Cc2ccccc2)c1: O; 197.7

**O=C(O)COC(=O)CN[N+](=O)[O-]**

O=C(CN[N+](=O)[O-])OCC(O)=[OH+]: O; 197.3
O=C(O)COC(=[OH+])CN[N+](=O)[O-]: O; 194.7
O=C(O)COC(=O)C[NH2+][N+](=O)[O-]: N; 191.4
O=C(O)C[OH+]C(=O)CN[N+](=O)[O-]: O; 176.1

**CCC(Cl)CC(=O)O**

CCC(Cl)CC(O)=[OH+]: O; 195.9
CCC(Cl)CC(=O)[OH2+]: O; 177.1